# Isomers (calculated, isolated molecules, 298.15 K)

## C5H3NO4S (±0.5 kcal/mol)

{"isomer": "O=C(O)c1cscc1[N+](=O)[O-]", "delta_h_relative_to_the_lowest_isomer_listed_kcal_per_mol": 81.0}
{"isomer": "O=C(O)c1ccc([N+](=O)[O-])s1", "delta_h_relative_to_the_lowest_isomer_listed_kcal_per_mol": 78.6}
{"isomer": "O=C(O)c1csc(C(=O)O)n1", "delta_h_relative_to_the_lowest_isomer_listed_kcal_per_mol": 0.0}

## C8H14O4S (±0.2 kcal/mol)

{"isomer": "CO[C@@H]1C[C@H](S(C)(=O)=O)CCC1=O", "delta_h_relative_to_the_lowest_isomer_listed_kcal_per_mol": 1.5}
{"isomer": "CO[C@@H]1C[C@@H](S(C)(=O)=O)CCC1=O", "delta_h_relative_to_the_lowest_isomer_listed_kcal_per_mol": 0.0}

## C12H13N (±0.6 kcal/mol)

{"isomer": "C#CC/C=C/c1cccc(CN)c1", "delta_h_relative_to_the_lowest_isomer_listed_kcal_per_mol": 41.8}
{"isomer": "CC#Cc1cccc(/C=C/CN)c1", "delta_h_relative_to_the_lowest_isomer_listed_kcal_per_mol": 35.5}
{"isomer": "N#CCCc1cccc(C2CC2)c1", "delta_h_relative_to_the_lowest_isomer_listed_kcal_per_mol": 9.8}
{"isomer": "CC(C)/C=C/c1cccc(C#N)c1", "delta_h_relative_to_the_lowest_isomer_listed_kcal_per_mol": 0.0}